# Geometry, calculated (gas phase, Å, at the energy minimum)

26
C11H11ClO3
C -2.206 -2.070 -0.091
H 2.863 -1.720 0.813
H -0.157 -0.586 -2.327
H -0.886 2.525 -0.373
C 2.596 -0.813 0.280
C -0.814 -0.697 -1.473
H 3.481 -0.241 0.009
C 1.443 1.479 0.770
C -1.100 0.414 -0.678
C 1.029 1.627 -0.696
O 1.087 -0.436 2.093
C -0.449 1.742 -0.988
C -1.363 -1.940 -1.187
H -1.148 -2.800 -1.805
H -2.170 1.110 1.043
C -2.506 -0.980 0.714
H 2.417 1.972 0.854
H -3.164 -1.103 1.561
H -0.552 1.994 -2.042
O 0.512 2.037 1.644
O 1.871 1.582 -1.563
H 2.088 -1.074 -0.649
Cl -2.900 -3.613 0.270
C -1.949 0.258 0.415
C 1.667 0.002 1.124
H 0.309 1.332 2.279
SMILES: CC(=O)[C@H](O)C(=O)Cc1ccc(Cl)cc1